## Conformers, calculated (isolated molecules, atoms numbered as in the SMILES, hydrogens last, machine-learned potential, ±0.1 kcal/mol)

### CC[C@H]1O[C@@H](C(F)(F)F)[C@](F)(C(=O)OC)C[C@H]1CCO

conformer,shape,ΔE (kcal/mol)
1,C1-C2-C3-O4 67°; O4-C5-C6-F7 173°; C5-C10-C12-O13 -55°; C10-C12-O14-C15 -179°; C16-C17-C18-C19 -53°; C2 on C3 equatorial; C6 on C5 equatorial; F11 on C10 axial; C12 on C10 equatorial; C18 on C17 axial,0.00
2,C1-C2-C3-O4 171°; O4-C5-C6-F7 -69°; C5-C10-C12-O13 -54°; C10-C12-O14-C15 -179°; C16-C17-C18-C19 -143°; C2 on C3 equatorial; C6 on C5 equatorial; F11 on C10 axial; C12 on C10 equatorial; C18 on C17 axial,1.40
3,C1-C2-C3-O4 -41°; O4-C5-C6-F7 -69°; C5-C10-C12-O13 -53°; C10-C12-O14-C15 -180°; C16-C17-C18-C19 -142°; C2 on C3 equatorial; C6 on C5 equatorial; F11 on C10 axial; C12 on C10 equatorial; C18 on C17 axial,2.46
4,C1-C2-C3-O4 -31°; O4-C5-C6-F7 173°; C5-C10-C12-O13 -54°; C10-C12-O14-C15 -180°; C16-C17-C18-C19 -69°; C2 on C3 equatorial; C6 on C5 equatorial; F11 on C10 axial; C12 on C10 equatorial; C18 on C17 axial,3.46
5,C1-C2-C3-O4 56°; O4-C5-C6-F7 51°; C5-C10-C12-O13 -47°; C10-C12-O14-C15 178°; C16-C17-C18-C19 -72°,3.50

### CC[C@H]1O[C@](CO)(CS(N)(=O)=O)CC[C@H]1C(=O)c1nnn[nH]1

conformer,shape,ΔE (kcal/mol)
1,C1-C2-C3-O4 179°; O4-C5-C6-O7 60°; C5-C6-O7-H31 -49°; O4-C5-C8-S9 38°; C5-C8-S9-N10 172°; C2 on C3 equatorial; C6 on C5 equatorial; C8 on C5 axial; C16 on C15 axial,0.00
2,C1-C2-C3-O4 71°; O4-C5-C6-O7 -173°; C5-C6-O7-H31 87°; O4-C5-C8-S9 71°; C5-C8-S9-N10 -61°; hydrogen bond O7-H···O12 2.00 Å,0.83
3,C1-C2-C3-O4 168°; O4-C5-C6-O7 70°; C5-C6-O7-H31 -54°; O4-C5-C8-S9 -54°; C5-C8-S9-N10 -177°; hydrogen bond O7-H···O17 1.99 Å,1.33
4,C1-C2-C3-O4 172°; O4-C5-C6-O7 -167°; C5-C6-O7-H31 89°; O4-C5-C8-S9 62°; C5-C8-S9-N10 -63°; hydrogen bond O7-H···O11 2.10 Å,2.12
5,C1-C2-C3-O4 67°; O4-C5-C6-O7 71°; C5-C6-O7-H31 -62°; O4-C5-C8-S9 68°; C5-C8-S9-N10 77°; hydrogen bond O7-H···N19 2.01 Å,2.43

### CC[C@H]1O[C@@](CO)(CS(N)(=O)=O)CC[C@H]1C(=O)c1nnn[nH]1

conformer,shape,ΔE (kcal/mol)
1,C1-C2-C3-O4 65°; O4-C5-C6-O7 175°; C5-C6-O7-H31 -87°; O4-C5-C8-S9 54°; C5-C8-S9-N10 -65°; C2 on C3 equatorial; C6 on C5 axial; C8 on C5 equatorial; C16 on C15 axial; hydrogen bond N10-H···O17 2.12 Å; hydrogen bond N22-H···O12 2.20 Å,0.00
2,C1-C2-C3-O4 -44°; O4-C5-C6-O7 -176°; C5-C6-O7-H31 -94°; O4-C5-C8-S9 -165°; C5-C8-S9-N10 -53°; C2 on C3 equatorial; C6 on C5 axial; C8 on C5 equatorial; C16 on C15 axial; hydrogen bond O7-H···O11 1.92 Å,3.44
3,C1-C2-C3-O4 175°; O4-C5-C6-O7 167°; C5-C6-O7-H31 -88°; O4-C5-C8-S9 -68°; C5-C8-S9-N10 177°; C2 on C3 equatorial; C6 on C5 axial; C8 on C5 equatorial; C16 on C15 axial; hydrogen bond O7-H···O12 2.02 Å; hydrogen bond N22-H···O4 1.83 Å,4.31
4,C1-C2-C3-O4 143°; O4-C5-C6-O7 70°; C5-C6-O7-H31 89°; O4-C5-C8-S9 -168°; C5-C8-S9-N10 -177°; C2 on C3 axial; C6 on C5 equatorial; C8 on C5 axial; C16 on C15 equatorial; hydrogen bond O7-H···O11 2.03 Å,4.32
5,C1-C2-C3-O4 180°; O4-C5-C6-O7 -179°; C5-C6-O7-H31 43°; O4-C5-C8-S9 -173°; C5-C8-S9-N10 75°; hydrogen bond N10-H···O7 1.98 Å,5.09

### CC[C@H]1O[C@H](O)C[C@]1(NCC(N)=O)C(F)F

conformer,shape,ΔE (kcal/mol)
1,C1-C2-C3-O4 62°; O4-C5-O6-H24 61°; C7-C8-N9-C10 -59°; C8-N9-C10-C11 149°; N9-C10-C11-N12 -17°,0.00
2,C1-C2-C3-O4 66°; O4-C5-O6-H24 62°; C7-C8-N9-C10 -48°; C8-N9-C10-C11 98°; N9-C10-C11-N12 13°,0.39
3,C1-C2-C3-O4 64°; O4-C5-O6-H24 60°; C7-C8-N9-C10 51°; C8-N9-C10-C11 -104°; N9-C10-C11-N12 -16°,0.49
4,C1-C2-C3-O4 66°; O4-C5-O6-H24 63°; C7-C8-N9-C10 -44°; C8-N9-C10-C11 97°; N9-C10-C11-N12 11°,1.18
5,C1-C2-C3-O4 179°; O4-C5-O6-H24 64°; C7-C8-N9-C10 -46°; C8-N9-C10-C11 87°; N9-C10-C11-N12 -163°,1.90

### CC[C@H]1O[C@H](O)C[C@@]1(NCC(N)=O)C(F)F

conformer,shape,ΔE (kcal/mol)
1,C1-C2-C3-O4 66°; O4-C5-O6-H24 58°; C7-C8-N9-C10 -58°; C8-N9-C10-C11 -105°; N9-C10-C11-N12 -12°,0.00
2,C1-C2-C3-O4 58°; O4-C5-O6-H24 -71°; C7-C8-N9-C10 -168°; C8-N9-C10-C11 109°; N9-C10-C11-N12 -16°; hydrogen bond O6-H···N9 2.16 Å; hydrogen bond N12-H···O4 2.15 Å,0.23
3,C1-C2-C3-O4 66°; O4-C5-O6-H24 61°; C7-C8-N9-C10 -170°; C8-N9-C10-C11 -99°; N9-C10-C11-N12 -22°,1.23
4,C1-C2-C3-O4 60°; O4-C5-O6-H24 57°; C7-C8-N9-C10 -170°; C8-N9-C10-C11 -107°; N9-C10-C11-N12 -10°; hydrogen bond N9-H···O6 2.10 Å,2.51
5,C1-C2-C3-O4 60°; O4-C5-O6-H24 62°; C7-C8-N9-C10 71°; C8-N9-C10-C11 -145°; N9-C10-C11-N12 24°; hydrogen bond N12-H···O6 2.13 Å,3.14

### CC[C@H]1O[C@@H](O)C[C@@]1(NCC(N)=O)C(F)F

conformer,shape,ΔE (kcal/mol)
1,C1-C2-C3-O4 56°; O4-C5-O6-H24 -67°; C7-C8-N9-C10 44°; C8-N9-C10-C11 -98°; N9-C10-C11-N12 -11°,0.00
2,C1-C2-C3-O4 58°; O4-C5-O6-H24 -63°; C7-C8-N9-C10 -56°; C8-N9-C10-C11 -170°; N9-C10-C11-N12 22°,1.80
3,C1-C2-C3-O4 65°; O4-C5-O6-H24 58°; C7-C8-N9-C10 38°; C8-N9-C10-C11 -95°; N9-C10-C11-N12 173°,2.30
4,C1-C2-C3-O4 65°; O4-C5-O6-H24 61°; C7-C8-N9-C10 -179°; C8-N9-C10-C11 167°; N9-C10-C11-N12 -18°,3.46
5,C1-C2-C3-O4 57°; O4-C5-O6-H24 -63°; C7-C8-N9-C10 72°; C8-N9-C10-C11 89°; N9-C10-C11-N12 -171°,4.06